## Bond strengths of O=Cc1ncncn1, computed (gas phase, 298.15 K, ±1.9 kJ/mol)

bond: radicals formed | bond dissociation enthalpy (kJ/mol)
C-C: [CH]=O + [c]1ncncn1 | 373
C-H: O=[C]c1ncncn1 + [H] | 379
C-H: O=Cc1n[c]ncn1 + [H] | 455